Distorted molecules, calculated forces (eV/Å, ±0.009) and positions (Å). Atoms in the order of the SMILES, hydrogens last

O=C(O)C/C=C/C=C/C1CCC1

Energy above the relaxed shape: 1.133 eV

| atom | Fx (eV/Å) | Fy (eV/Å) | Fz (eV/Å) | x (Å) | y (Å) | z (Å) |
| --- | --- | --- | --- | --- | --- | --- |
| O1 | -0.001 | 0.005 | 0.007 | 3.548 | 0.198 | -3.564 |
| C2 | 0.009 | -0.002 | -0.021 | 2.618 | -0.301 | -4.138 |
| O3 | -0.037 | -0.003 | 0.014 | 2.761 | -1.003 | -5.283 |
| C4 | 0.014 | -0.032 | 0.020 | 1.171 | -0.221 | -3.726 |
| C5 | -0.008 | -0.003 | -0.017 | 0.987 | 0.373 | -2.370 |
| C6 | -0.015 | -0.005 | 0.011 | 0.237 | -0.185 | -1.412 |
| C7 | 0.004 | 0.009 | 0.010 | 0.045 | 0.402 | -0.099 |
| C8 | 0.151 | -0.030 | -0.022 | -0.705 | -0.150 | 0.866 |
| C9 | 1.662 | -1.239 | -0.615 | -0.909 | 0.430 | 2.214 |
| C10 | -4.403 | 7.922 | -1.416 | -2.257 | 0.388 | 2.782 |
| C11 | 0.808 | -1.554 | 1.678 | -1.828 | 0.204 | 4.155 |
| C12 | 1.564 | -0.560 | 0.729 | -0.615 | -0.448 | 3.460 |
| H13 | 0.026 | 0.002 | -0.002 | 3.704 | -0.989 | -5.491 |
| H14 | -0.010 | 0.014 | -0.015 | 0.673 | 0.380 | -4.492 |
| H15 | 0.004 | 0.016 | 0.001 | 0.736 | -1.218 | -3.791 |
| H16 | 0.010 | 0.010 | -0.002 | 1.499 | 1.306 | -2.172 |
| H17 | 0.006 | 0.002 | 0.003 | -0.265 | -1.129 | -1.608 |
| H18 | -0.008 | 0.006 | -0.002 | 0.550 | 1.343 | 0.095 |
| H19 | -0.002 | 0.003 | 0.005 | -1.206 | -1.095 | 0.665 |
| H20 | -0.346 | 0.062 | 0.090 | -0.381 | 1.381 | 2.302 |
| H21 | -0.757 | -1.781 | -0.568 | -2.991 | -0.208 | 2.352 |
| H22 | 1.259 | -2.873 | 0.300 | -2.848 | 1.540 | 2.621 |
| H23 | 0.126 | -0.038 | 0.105 | -2.453 | -0.423 | 4.786 |
| H24 | -0.168 | 0.126 | -0.327 | -1.531 | 1.090 | 4.715 |
| H25 | 0.116 | -0.078 | 0.042 | 0.367 | -0.357 | 3.921 |
| H26 | -0.003 | 0.023 | -0.007 | -0.809 | -1.498 | 3.237 |

C=C(C)c1ccc(CC(=O)O)o1

Energy above the relaxed shape: 0.417 eV

| atom | Fx (eV/Å) | Fy (eV/Å) | Fz (eV/Å) | x (Å) | y (Å) | z (Å) |
| --- | --- | --- | --- | --- | --- | --- |
| C1 | -1.754 | -0.058 | 0.665 | 2.090 | 1.277 | -1.499 |
| C2 | 2.342 | -0.767 | -0.592 | 2.063 | 0.164 | -0.749 |
| C3 | -0.663 | 0.973 | -1.111 | 3.370 | -0.633 | -0.508 |
| C4 | 0.529 | 0.676 | -0.104 | 0.884 | -0.451 | -0.213 |
| C5 | -2.901 | 0.799 | -0.020 | 0.719 | -1.579 | 0.514 |
| C6 | 0.714 | 1.163 | -1.059 | -0.721 | -1.621 | 0.802 |
| C7 | 2.652 | -1.210 | 0.506 | -1.286 | -0.513 | 0.204 |
| C8 | -0.574 | 1.426 | -0.007 | -2.646 | -0.024 | 0.148 |
| C9 | -1.663 | -0.648 | -1.577 | -2.842 | 1.221 | 1.045 |
| O10 | 0.817 | 0.416 | 0.857 | -2.092 | 1.644 | 1.850 |
| O11 | 1.080 | -2.630 | -1.476 | -4.068 | 1.804 | 0.777 |
| O12 | -2.032 | -0.953 | 0.678 | -0.258 | 0.237 | -0.410 |
| H13 | 0.711 | 0.064 | -0.235 | 2.974 | 1.727 | -1.873 |
| H14 | 0.390 | -0.056 | -0.071 | 1.144 | 1.798 | -1.666 |
| H15 | -0.378 | -0.328 | 0.288 | 4.209 | -0.104 | -0.994 |
| H16 | -0.043 | 0.017 | -0.105 | 3.298 | -1.640 | -0.914 |
| H17 | 0.263 | -0.041 | 0.954 | 3.557 | -0.721 | 0.534 |
| H18 | 1.145 | -0.867 | 0.343 | 1.414 | -2.295 | 0.803 |
| H19 | -0.188 | -0.257 | 0.211 | -1.253 | -2.374 | 1.337 |
| H20 | 0.108 | -0.027 | -0.056 | -3.367 | -0.777 | 0.463 |
| H21 | -0.274 | 0.008 | 0.192 | -2.871 | 0.268 | -0.883 |
| H22 | -0.280 | 2.299 | 1.719 | -4.107 | 2.528 | 1.339 |

OCc1ccncc1

Energy above the relaxed shape: 6.752 eV

| atom | Fx (eV/Å) | Fy (eV/Å) | Fz (eV/Å) | x (Å) | y (Å) | z (Å) |
| --- | --- | --- | --- | --- | --- | --- |
| O1 | -0.045 | -5.194 | 2.766 | -2.165 | -1.260 | 0.613 |
| C2 | -4.313 | 11.882 | 2.638 | -1.366 | -1.012 | -0.434 |
| C3 | 1.840 | -6.945 | 1.203 | -0.286 | -0.020 | -0.244 |
| C4 | 4.289 | 2.897 | 4.154 | 0.221 | 0.685 | -1.228 |
| C5 | 2.702 | -3.022 | -0.566 | 1.305 | 1.615 | -0.805 |
| N6 | -2.884 | 0.438 | 0.437 | 2.156 | 1.202 | 0.177 |
| C7 | 15.488 | 8.695 | 2.815 | 1.583 | 0.110 | 1.080 |
| C8 | -11.319 | -4.437 | -2.333 | 0.630 | -0.532 | 0.791 |
| H9 | -0.240 | 2.234 | 0.959 | -2.449 | -0.587 | 1.163 |
| H10 | -0.035 | -5.862 | -5.818 | -1.584 | -1.629 | -1.101 |
| H11 | 2.274 | -1.454 | -0.800 | -2.276 | -0.113 | -0.873 |
| H12 | -4.507 | 2.525 | -5.185 | -0.397 | 1.165 | -1.763 |
| H13 | -0.383 | -1.127 | 1.912 | 1.640 | 2.390 | -1.603 |
| H14 | -2.369 | 0.373 | -2.532 | 2.388 | -0.078 | 1.994 |
| H15 | -0.497 | -1.001 | 0.350 | 0.262 | -1.247 | 1.474 |